Reaction enthalpies from bond strengths (calculated, isolated molecules, 298.15 K, bond dissociation enthalpies in kcal/mol, ±0.5 kcal/mol):

COC(=O)c1ccc(C#N)o1 + hydrogen, [H][H] → methanol, CO + N#Cc1ccc(C=O)o1: ΔH 8.3 kcal/mol
  broken: O-C in COC(=O)c1ccc(C#N)o1 101.1, H-H in hydrogen, [H][H] 104.1
  formed: O-H in methanol, CO 104.7, C-H in N#Cc1ccc(C=O)o1 92.2